Torsional profiles, computed (gas phase, the rest relaxed at each angle, atoms numbered as in the SMILES, hydrogens last, ±0.1 kcal/mol)

C#CC/C=C/OC

C2-C3-C4-C5 angle (degrees): energy (kcal/mol)
0: 0.0
30: 1.0
60: 2.4
90: 1.2
120: 0.1
150: 1.1
180: 2.3
210: 1.1
240: 0.1
270: 1.2
300: 2.4
330: 1.0

BrCC[C@@H]1CO1

Br1-C2-C3-C4 angle (degrees): energy (kcal/mol)
0: 5.0
30: 2.6
60: 0.0
90: 1.3
120: 3.7
150: 2.2
180: 0.6
210: 2.0
240: 3.7
270: 1.7
300: 0.3
330: 2.9

CC(=O)C(N)=O

C1-C2-C4-N5 angle (degrees): energy (kcal/mol)
0: 8.7
30: 8.8
60: 8.7
90: 7.2
120: 4.2
150: 1.2
180: 0.0
210: 1.2
240: 4.2
270: 7.2
300: 8.7
330: 8.8

C/[N+]([O-])=C/CCl

N2-C4-C5-Cl6 angle (degrees): energy (kcal/mol)
0: 9.9
30: 6.8
60: 1.8
90: 0.2
120: 0.3
150: 0.3
180: 0.0
210: 0.3
240: 0.3
270: 0.2
300: 1.8
330: 6.8